# Calculated conformers (gas phase, atoms numbered as in the SMILES, hydrogens last, machine-learned potential, ±0.4 kJ/mol)

## O[C@H](Br)[C@H](O)CC1CC1

conformer	shape	ΔE (kJ/mol)
1	H10-O1-C2-Br3 81°; O1-C2-C4-O5 52°; C2-C4-O5-H13 69°; C2-C4-C6-C7 -176°; C4-C6-C7-C8 153°; hydrogen bond O1-H···O5 2.21 Å	0.00
2	H10-O1-C2-Br3 81°; O1-C2-C4-O5 52°; C2-C4-O5-H13 67°; C2-C4-C6-C7 -63°; C4-C6-C7-C8 -77°; hydrogen bond O1-H···O5 2.22 Å	0.65
3	H10-O1-C2-Br3 81°; O1-C2-C4-O5 52°; C2-C4-O5-H13 69°; C2-C4-C6-C7 -171°; C4-C6-C7-C8 -84°; hydrogen bond O1-H···O5 2.21 Å	3.19
4	H10-O1-C2-Br3 79°; O1-C2-C4-O5 49°; C2-C4-O5-H13 -160°; C2-C4-C6-C7 176°; C4-C6-C7-C8 -88°; hydrogen bond O1-H···O5 2.12 Å	8.29
5	H10-O1-C2-Br3 85°; O1-C2-C4-O5 46°; C2-C4-O5-H13 70°; C2-C4-C6-C7 60°; C4-C6-C7-C8 -94°; hydrogen bond O1-H···O5 2.15 Å	9.16

## O[C@@H](Br)[C@H](O)CC1CC1

conformer	shape	ΔE (kJ/mol)
1	H10-O1-C2-Br3 -79°; O1-C2-C4-O5 -51°; C2-C4-O5-H13 -173°; C2-C4-C6-C7 -174°; C4-C6-C7-C8 -157°; hydrogen bond O1-H···O5 2.14 Å	0.00
2	H10-O1-C2-Br3 65°; O1-C2-C4-O5 -179°; C2-C4-O5-H13 61°; C2-C4-C6-C7 -175°; C4-C6-C7-C8 83°	0.54
3	H10-O1-C2-Br3 -78°; O1-C2-C4-O5 -54°; C2-C4-O5-H13 170°; C2-C4-C6-C7 -64°; C4-C6-C7-C8 90°; hydrogen bond O1-H···O5 2.17 Å	2.92
4	H10-O1-C2-Br3 -79°; O1-C2-C4-O5 -52°; C2-C4-O5-H13 160°; C2-C4-C6-C7 -173°; C4-C6-C7-C8 150°; hydrogen bond O1-H···O5 2.15 Å	4.24
5	H10-O1-C2-Br3 55°; O1-C2-C4-O5 -54°; C2-C4-O5-H13 46°; C2-C4-C6-C7 -55°; C4-C6-C7-C8 -146°	4.44

## O[C@@H](Br)[C@H](O)CF

conformer	shape	ΔE (kJ/mol)
1	H8-O1-C2-Br3 -71°; O1-C2-C4-O5 60°; C2-C4-O5-H11 -52°; C2-C4-C6-F7 56°	0.00
2	H8-O1-C2-Br3 -82°; O1-C2-C4-O5 -52°; C2-C4-O5-H11 -70°; C2-C4-C6-F7 -163°; hydrogen bond O1-H···O5 2.20 Å	1.25
3	H8-O1-C2-Br3 69°; O1-C2-C4-O5 -180°; C2-C4-O5-H11 56°; C2-C4-C6-F7 53°	4.46
4	H8-O1-C2-Br3 -79°; O1-C2-C4-O5 -53°; C2-C4-O5-H11 -81°; C2-C4-C6-F7 86°; hydrogen bond O1-H···O5 2.23 Å	6.72
5	H8-O1-C2-Br3 59°; O1-C2-C4-O5 180°; C2-C4-O5-H11 -76°; C2-C4-C6-F7 65°	9.52

13
O[C@@H](Br)[C@H](O)CF conformer 1, 0.00 kJ/mol
O 1.40 -0.39 -1.18
C 0.84 0.70 -0.56
Br -0.20 1.82 -1.82
C -0.04 0.34 0.64
O 0.75 -0.33 1.59
C -1.28 -0.45 0.29
F -0.92 -1.62 -0.40
H 0.70 -1.01 -1.40
H 1.65 1.35 -0.24
H -0.37 1.27 1.11
H 1.20 -1.06 1.13
H -1.79 -0.75 1.20
H -1.95 0.12 -0.36

13
O[C@@H](Br)[C@H](O)CF conformer 2, 1.25 kJ/mol
O 0.74 2.07 0.52
C 0.05 0.92 0.77
Br -1.92 1.24 0.59
C 0.44 -0.19 -0.19
O 0.35 0.28 -1.52
C -0.30 -1.48 0.04
F 0.37 -2.51 -0.59
H 0.82 2.14 -0.44
H 0.17 0.65 1.82
H 1.51 -0.38 -0.02
H -0.58 0.40 -1.72
H -0.35 -1.71 1.11
H -1.31 -1.44 -0.37

13
O[C@@H](Br)[C@H](O)CF conformer 3, 4.46 kJ/mol
O -0.89 1.56 -0.49
C -0.64 0.24 -0.77
Br -0.28 -0.02 -2.71
C 0.60 -0.19 0.00
O 0.92 -1.54 -0.25
C 0.37 -0.05 1.49
F -0.79 -0.71 1.86
H -1.74 1.80 -0.86
H -1.47 -0.43 -0.58
H 1.42 0.48 -0.27
H 1.03 -1.64 -1.20
H 1.20 -0.50 2.02
H 0.26 1.00 1.75

13
O[C@@H](Br)[C@H](O)CF conformer 4, 6.72 kJ/mol
O 1.77 -0.05 1.43
C 0.91 0.59 0.58
Br 1.81 1.06 -1.13
C -0.32 -0.28 0.31
O 0.08 -1.56 -0.12
C -1.38 0.31 -0.61
F -1.06 0.05 -1.93
H 1.83 -0.97 1.13
H 0.64 1.55 1.00
H -0.78 -0.42 1.29
H 0.28 -1.49 -1.06
H -2.34 -0.17 -0.41
H -1.46 1.39 -0.48

## O[C@H](Br)[C@H](O)Cc1ccc(C(F)(F)F)cc1

conformer	shape	ΔE (kJ/mol)
1	H17-O1-C2-Br3 79°; O1-C2-C4-O5 53°; C2-C4-O5-H20 67°; C2-C4-C6-C7 -63°; C4-C6-C7-C8 -80°; hydrogen bond O1-H···O5 2.25 Å	0.00
2	H17-O1-C2-Br3 78°; O1-C2-C4-O5 54°; C2-C4-O5-H20 67°; C2-C4-C6-C7 -61°; C4-C6-C7-C8 -77°; hydrogen bond O1-H···O5 2.26 Å	0.11
3	H17-O1-C2-Br3 79°; O1-C2-C4-O5 52°; C2-C4-O5-H20 71°; C2-C4-C6-C7 -173°; C4-C6-C7-C8 96°; hydrogen bond O1-H···O5 2.23 Å	3.05
4	H17-O1-C2-Br3 -70°; O1-C2-C4-O5 -56°; C2-C4-O5-H20 51°; C2-C4-C6-C7 52°; C4-C6-C7-C8 -105°	6.82
5	H17-O1-C2-Br3 84°; O1-C2-C4-O5 52°; C2-C4-O5-H20 65°; C2-C4-C6-C7 63°; C4-C6-C7-C8 74°; hydrogen bond O1-H···O5 2.26 Å	8.86

## O[C@@H](Br)[C@H](O)Cc1ccc(C(F)(F)F)cc1

conformer	shape	ΔE (kJ/mol)
1	H17-O1-C2-Br3 -81°; O1-C2-C4-O5 -54°; C2-C4-O5-H20 -68°; C2-C4-C6-C7 -57°; C4-C6-C7-C8 -74°; hydrogen bond O1-H···O5 2.23 Å	0.00
2	H17-O1-C2-Br3 -81°; O1-C2-C4-O5 -54°; C2-C4-O5-H20 -67°; C2-C4-C6-C7 -168°; C4-C6-C7-C8 87°; hydrogen bond O1-H···O5 2.23 Å	6.19
3	H17-O1-C2-Br3 66°; O1-C2-C4-O5 180°; C2-C4-O5-H20 57°; C2-C4-C6-C7 54°; C4-C6-C7-C8 -104°	7.74
4	H17-O1-C2-Br3 66°; O1-C2-C4-O5 179°; C2-C4-O5-H20 57°; C2-C4-C6-C7 53°; C4-C6-C7-C8 75°	7.75
5	H17-O1-C2-Br3 68°; O1-C2-C4-O5 180°; C2-C4-O5-H20 57°; C2-C4-C6-C7 53°; C4-C6-C7-C8 -105°	7.79

## O[C@@H](Br)[C@H](O)Cc1ccncc1

conformer	shape	ΔE (kJ/mol)
1	H13-O1-C2-Br3 -81°; O1-C2-C4-O5 -54°; C2-C4-O5-H16 -66°; C2-C4-C6-C7 -168°; C4-C6-C7-C8 -91°; hydrogen bond O1-H···O5 2.23 Å	0.00
2	H13-O1-C2-Br3 67°; O1-C2-C4-O5 179°; C2-C4-O5-H16 57°; C2-C4-C6-C7 53°; C4-C6-C7-C8 74°	2.05
3	H13-O1-C2-Br3 -79°; O1-C2-C4-O5 -53°; C2-C4-O5-H16 172°; C2-C4-C6-C7 -175°; C4-C6-C7-C8 82°; hydrogen bond O1-H···O5 2.18 Å	3.97
4	H13-O1-C2-Br3 58°; O1-C2-C4-O5 -57°; C2-C4-O5-H16 45°; C2-C4-C6-C7 -58°; C4-C6-C7-C8 107°	4.45
5	H13-O1-C2-Br3 65°; O1-C2-C4-O5 -179°; C2-C4-O5-H16 63°; C2-C4-C6-C7 -171°; C4-C6-C7-C8 97°	5.09